Isomers (calculated, isolated molecules, 298.15 K):

C19H30FN2OP (±0.3 kcal/mol):

isomer	ΔH relative to the lowest isomer listed (kcal/mol)
CO[C@@H]1CC[C@@H]2C[C@@](C#N)(/C=C(\[C@@H]3CCNC3)P(C)C)C[C@H]2[C@@H]1F	0.0
CO[C@@H]1CC[C@@H]2C[C@](C#N)(/C=C(/[C@@H]3CCNC3)P(C)C)C[C@H]2[C@@H]1F	1.5
CO[C@@H]1CC[C@@H]2C[C@@](C#N)(/C=C(/[C@H]3CCNC3)P(C)C)C[C@H]2[C@@H]1F	0.1
CO[C@@H]1CC[C@@H]2C[C@@](C#N)(/C=C(/[C@H]3CCNC3)P(C)C)C[C@@H]2[C@@H]1F	3.5

C18H14N4S (±0.3 kcal/mol):

isomer	ΔH relative to the lowest isomer listed (kcal/mol)
N#Cc1ccc(NCc2cccs2)cc1/C=N/c1cccnc1	0.0
N#Cc1ccc(NCc2cccs2)cc1/C=N\c1cccnc1	4.2

C6H12N2O5S2 (±0.2 kcal/mol):

isomer	ΔH relative to the lowest isomer listed (kcal/mol)
NS(=O)(=O)[C@@]1([C@@H](O)/C=N\O)COC[C@@H]1S	0.6
NS(=O)(=O)[C@@]1([C@@H](O)/C=N\O)COC[C@H]1S	0.2
NS(=O)(=O)[C@@]1([C@@H](O)/C=N/O)COC[C@H]1S	2.0
NS(=O)(=O)[C@@]1([C@@H](O)/C=N/O)COC[C@@H]1S	0.0

C6H9NO2 (±0.19 kcal/mol):

isomer	ΔH relative to the lowest isomer listed (kcal/mol)
CO/C=C(/O)CCC#N	3.6
CO/C=C(\O)CCC#N	0.0

C14H14N2O2 (±0.8 kcal/mol):

isomer	ΔH relative to the lowest isomer listed (kcal/mol)
O=C[C@@H]1CCC[C@H]1Oc1ccc2nnccc2c1	63.8
C[C@@H](CCC#N)OC(=O)Cc1ccc(C#N)cc1	29.2
COc1ccc(C/C(=N\O)c2ccncc2)cc1	78.7
CC(=O)Nc1ccc2cccc(NC(C)=O)c2c1	0.0
C#CC[C@@H](C=C)N/C=C\c1ccc([N+](=O)[O-])cc1	157.7

C13H18N2 (±0.2 kcal/mol):

isomer	ΔH relative to the lowest isomer listed (kcal/mol)
C=C[C@@H](N/C=C/c1ccncc1)C(C)C	0.0
C=C[C@@H](N/C=C\c1ccncc1)C(C)C	0.4